**Bonds broken and formed (computed, isolated molecules, 298.15 K, bond dissociation enthalpies in kJ/mol, ±2 kJ/mol)**

C=Cc1ccc(CO)cc1 + O (water) → OO (hydrogen peroxide) + C=Cc1ccc(C)cc1: ΔH 252.3 kJ/mol
  broken: O-C in C=Cc1ccc(CO)cc1 333.7, O-H in O (water) 496.4
  formed: O-O in OO (hydrogen peroxide) 209.5, C-H in C=Cc1ccc(C)cc1 368.3